Electron affinities of radicals (calculated, isolated molecules, 298.15 K, machine-learned potential, ±0.6 kcal/mol)

radical,anion,electron affinity (kcal/mol)
COC(=O)c1ncccc1C([NH])=O,COC(=O)c1ncccc1C([NH-])=O,79.1
COC(=O)c1ncccc1C[O],COC(=O)c1ncccc1C[O-],54.4